Computed conformers (isolated molecules, atoms numbered as in the SMILES, hydrogens last, from a machine-learned potential, ±0.4 kJ/mol)

C=C(O)COc1ccccc1

conformer,shape,ΔE (kJ/mol)
1,C1-C2-O3-H14 169°; C1-C2-C4-O5 -148°; C2-C4-O5-C6 79°; C4-O5-C6-C7 172°,0.00
2,C1-C2-O3-H14 161°; C1-C2-C4-O5 -140°; C2-C4-O5-C6 -174°; C4-O5-C6-C7 -4°,0.44
3,C1-C2-O3-H14 0°; C1-C2-C4-O5 1°; C2-C4-O5-C6 -180°; C4-O5-C6-C7 0°,2.97
4,C1-C2-O3-H14 4°; C1-C2-C4-O5 -115°; C2-C4-O5-C6 -177°; C4-O5-C6-C7 179°,7.09

C=C(O)CS

conformer,shape,ΔE (kJ/mol)
1,C1-C2-O3-H8 -159°; C1-C2-C4-S5 133°; C2-C4-S5-H11 -60°,0.00
2,C1-C2-O3-H8 -3°; C1-C2-C4-S5 114°; C2-C4-S5-H11 60°,4.12
3,C1-C2-O3-H8 -3°; C1-C2-C4-S5 110°; C2-C4-S5-H11 -64°,6.42
4,C1-C2-O3-H8 157°; C1-C2-C4-S5 -129°; C2-C4-S5-H11 -132°,6.87
5,C1-C2-O3-H8 0°; C1-C2-C4-S5 0°; C2-C4-S5-H11 180°,11.66

C=C(O)CS(C)(=O)=O

conformer,shape,ΔE (kJ/mol)
1,C1-C2-O3-H11 -160°; C1-C2-C4-S5 125°; C2-C4-S5-C6 -60°; hydrogen bond O3-H···O7 1.92 Å,0.00
2,C1-C2-O3-H11 -153°; C1-C2-C4-S5 121°; C2-C4-S5-C6 170°; hydrogen bond O3-H···O8 1.95 Å,10.63
3,C1-C2-O3-H11 0°; C1-C2-C4-S5 97°; C2-C4-S5-C6 63°,12.07
4,C1-C2-O3-H11 -4°; C1-C2-C4-S5 97°; C2-C4-S5-C6 -68°,17.79
5,C1-C2-O3-H11 -7°; C1-C2-C4-S5 80°; C2-C4-S5-C6 171°,21.19

C=C(O)Cc1ccc(C)cc1

conformer,shape,ΔE (kJ/mol)
1,C1-C2-O3-H14 0°; C1-C2-C4-C5 -1°; C2-C4-C5-C6 89°,0.00
2,C1-C2-O3-H14 0°; C1-C2-C4-C5 0°; C2-C4-C5-C6 89°,0.08
3,C1-C2-O3-H14 162°; C1-C2-C4-C5 -127°; C2-C4-C5-C6 61°,2.37
4,C1-C2-O3-H14 -2°; C1-C2-C4-C5 112°; C2-C4-C5-C6 93°,2.84
5,C1-C2-O3-H14 -180°; C1-C2-C4-C5 0°; C2-C4-C5-C6 89°,7.46